Conformers, calculated (isolated molecules, atoms numbered as in the SMILES, hydrogens last, from a machine-learned potential, ±0.1 kcal/mol)

**O=C(Nc1cnc2cnoc2c1)n1ccnn1**

conformer,shape,relative energy (kcal/mol)
1,O1-C2-N3-C4 0°; C2-N3-C4-C5 -179°; O1-C2-N13-C14 0°; hydrogen bond N3-H···N17 2.12 Å,0.00
2,O1-C2-N3-C4 0°; C2-N3-C4-C5 0°; O1-C2-N13-C14 0°; hydrogen bond N3-H···N17 2.10 Å,1.59

**C[S@@](=O)[C@H]1CC[C@@H](CCO)CC1**

conformer,shape,relative energy (kcal/mol)
1,C1-S2-C4-C5 73°; C6-C7-C8-C9 -176°; C7-C8-C9-O10 57°; C8-C9-O10-H26 179°; S2 on C4 equatorial; C8 on C7 axial,0.00
2,C1-S2-C4-C5 176°; C6-C7-C8-C9 -60°; C7-C8-C9-O10 -170°; C8-C9-O10-H26 -174°; S2 on C4 equatorial; C8 on C7 axial,0.86
3,C1-S2-C4-C5 -60°; C6-C7-C8-C9 -176°; C7-C8-C9-O10 55°; C8-C9-O10-H26 63°; S2 on C4 equatorial; C8 on C7 axial,1.14
4,C1-S2-C4-C5 -58°; C6-C7-C8-C9 -57°; C7-C8-C9-O10 83°; C8-C9-O10-H26 178°; S2 on C4 equatorial; C8 on C7 axial,1.34
5,C1-S2-C4-C5 178°; C6-C7-C8-C9 -58°; C7-C8-C9-O10 -59°; C8-C9-O10-H26 -178°,3.17

**CSc1cc(C#N)ccc1CN**

conformer,shape,relative energy (kcal/mol)
1,C1-S2-C3-C4 93°; C9-C10-C11-N12 105°; C10-C11-N12-H21 65°,0.00
2,C1-S2-C3-C4 -93°; C9-C10-C11-N12 97°; C10-C11-N12-H21 178°,0.35
3,C1-S2-C3-C4 73°; C9-C10-C11-N12 99°; C10-C11-N12-H21 70°,1.02
4,C1-S2-C3-C4 95°; C9-C10-C11-N12 2°; C10-C11-N12-H21 61°,1.27